## Conformers (computed, isolated molecules, atoms numbered as in the SMILES, hydrogens last, from a machine-learned potential, ±0.1 kcal/mol)

### C[Si](C)(C)CNC(=O)Cc1ccc(Cl)cc1

conformer: shape, relative energy (kcal/mol)
1: C1-Si2-C5-N6 -61°; Si2-C5-N6-C7 100°; C5-N6-C7-O8 8°; N6-C7-C9-C10 32°; C7-C9-C10-C11 -100°, 0.00
2: C1-Si2-C5-N6 -61°; Si2-C5-N6-C7 97°; C5-N6-C7-O8 6°; N6-C7-C9-C10 16°; C7-C9-C10-C11 79°, 0.00
3: C1-Si2-C5-N6 -59°; Si2-C5-N6-C7 94°; C5-N6-C7-O8 5°; N6-C7-C9-C10 5°; C7-C9-C10-C11 -96°, 0.10
4: C1-Si2-C5-N6 172°; Si2-C5-N6-C7 99°; C5-N6-C7-O8 11°; N6-C7-C9-C10 50°; C7-C9-C10-C11 74°, 0.14
5: C1-Si2-C5-N6 -62°; Si2-C5-N6-C7 92°; C5-N6-C7-O8 10°; N6-C7-C9-C10 89°; C7-C9-C10-C11 -109°, 0.23

### C[Si](C)(C)CNC(=O)Cc1ccc(F)cc1

1: C1-Si2-C5-N6 -63°; Si2-C5-N6-C7 104°; C5-N6-C7-O8 6°; N6-C7-C9-C10 19°; C7-C9-C10-C11 82°, 0.00
2: C1-Si2-C5-N6 178°; Si2-C5-N6-C7 99°; C5-N6-C7-O8 8°; N6-C7-C9-C10 29°; C7-C9-C10-C11 -102°, 0.01
3: C1-Si2-C5-N6 65°; Si2-C5-N6-C7 -108°; C5-N6-C7-O8 -9°; N6-C7-C9-C10 -32°; C7-C9-C10-C11 100°, 0.08
4: C1-Si2-C5-N6 53°; Si2-C5-N6-C7 105°; C5-N6-C7-O8 9°; N6-C7-C9-C10 38°; C7-C9-C10-C11 77°, 0.11
5: C1-Si2-C5-N6 60°; Si2-C5-N6-C7 -95°; C5-N6-C7-O8 -10°; N6-C7-C9-C10 -91°; C7-C9-C10-C11 -69°, 0.27

### Cc1ccc(CC(=O)NCC(F)F)cc1

1: C4-C5-C6-C7 93°; C5-C6-C7-O8 176°; C6-C7-N9-C10 179°; C7-N9-C10-C11 -79°; N9-C10-C11-F12 -180°, 0.00
2: C4-C5-C6-C7 -94°; C5-C6-C7-O8 178°; C6-C7-N9-C10 -177°; C7-N9-C10-C11 78°; N9-C10-C11-F12 179°, 0.03
3: C4-C5-C6-C7 92°; C5-C6-C7-O8 172°; C6-C7-N9-C10 179°; C7-N9-C10-C11 -80°; N9-C10-C11-F12 -180°, 0.03
4: C4-C5-C6-C7 89°; C5-C6-C7-O8 -173°; C6-C7-N9-C10 -179°; C7-N9-C10-C11 80°; N9-C10-C11-F12 63°, 0.04
5: C4-C5-C6-C7 106°; C5-C6-C7-O8 169°; C6-C7-N9-C10 173°; C7-N9-C10-C11 -109°; N9-C10-C11-F12 -60°, 1.31